Reaction enthalpies from bond strengths (computed, isolated molecules, 298.15 K, bond dissociation enthalpies in kcal/mol, machine-learned potential, ±0.6 kcal/mol)

C#CCOc1ccn[nH]1 + C -> CCOc1ccn[nH]1 + C#C
Broken: C-C in C#CCOc1ccn[nH]1 120.6, C-H in C 104.7
Formed: C-C in CCOc1ccn[nH]1 90.3, C-H in C#C 133.2
ΔH = 225.3 - 223.5 = 1.8 kcal/mol

C#CCSC(NC1CCOC1)c1ccccc1 + O -> ONC1CCOC1 + C#CCSCc1ccccc1
Broken: N-C in C#CCSC(NC1CCOC1)c1ccccc1 68.8, O-H in O 118.6
Formed: N-O in ONC1CCOC1 64.0, C-H in C#CCSCc1ccccc1 85.7
ΔH = 187.4 - 149.7 = 37.7 kcal/mol